**Computed isomers (gas phase, 298.15 K)**

C14H19N5O (±0.9 kcal/mol)

isomer                                            enthalpy above the lowest of these (kcal/mol)
ONC1(/C=N/c2cnc3[nH]ccc3n2)CCCCCC1                39.7
O[C@@H](C[C@@H]1CCCCc2ccncc21)Cn1ncnn1            20.9
C[C@@H](CN(C)C)c1ccc(NC(=O)n2ccnn2)cc1            13.9
C=Cc1nc2c([C@@H](C)CNN)ccc(NC(C)=O)c2[nH]1        0.0
C=CN1CC[C@@H]2CC[C@@H](/N=N/c3ncncc3O)C[C@@H]21   35.8
N#C[C@@H]1C[C@H]2CCCN[C@@H]2[C@@H](COc2cncnc2)N1  16.6

C6H9NO (±0.18 kcal/mol)

isomer                enthalpy above the lowest of these (kcal/mol)
C#C[C@@H]1C[N@@]1COC  0.0
C#C[C@@H]1C[N@]1COC   0.5

C7H17N7OS2 (±0.3 kcal/mol)

isomer                               enthalpy above the lowest of these (kcal/mol)
CCS[C@@H](N)Nc1nc(O[C@H](CN)NN)ns1   0.6
CCS[C@@H](N)Nc1nc(O[C@@H](CN)NN)ns1  0.0

C12H16S (±0.2 kcal/mol)

isomer                       enthalpy above the lowest of these (kcal/mol)
S[C@@H]1CCCC[C@H]1c1ccccc1   0.0
S[C@@H]1CCCC[C@@H]1c1ccccc1  1.5

C8H8O3S (±0.5 kcal/mol)

isomer                      enthalpy above the lowest of these (kcal/mol)
CS(=O)(=O)c1cccc(C=O)c1     31.7
CS(=O)(=O)c1ccccc1C=O       35.2
CC(=O)Cc1ccc(C(=O)O)s1      8.5
CSc1ccc(O)c(C(=O)O)c1       0.0
C[S@@](=O)c1cccc(C(=O)O)c1  21.8
O=C(O)c1cccc(OCS)c1         14.4
C#CCc1ccc(S(C)(=O)=O)o1     86.4
C[S@@](=O)c1ccc(C(=O)O)cc1  21.9
CS(=O)(=O)c1ccc(C=O)cc1     32.1
CC(=O)Oc1ccc([C@@H]2CO2)s1  53.7
CC(=O)c1ccc(CC(=O)O)s1      7.7
COC(=O)c1ccc([C@@H]2CO2)s1  47.6

C9H11NO (±0.5 kcal/mol)

isomer              enthalpy above the lowest of these (kcal/mol)
C/N=C/c1ccc(OC)cc1  10.2
COc1ccc(/C=C\N)cc1  8.5
Cc1ccc(/C=N/CO)cc1  0.0
CC/N=C/Oc1ccccc1    5.9
COC/C=C/c1ccncc1    18.7